Computed isomers (isolated molecules, 298.15 K)

**C8H15NOS (±0.9 kJ/mol)**

| isomer | ΔH relative to the lowest isomer listed (kJ/mol) |
| --- | --- |
| CS[C@H]1CCC[C@@H](C(N)=O)C1 | 0 |
| CS[C@H]1CCC[C@H](C(N)=O)C1 | 0 |

**C13H8N2O2 (±3 kJ/mol)**

| isomer | ΔH relative to the lowest isomer listed (kJ/mol) |
| --- | --- |
| N#Cc1ccc(-c2ncccc2C(=O)O)cc1 | 0 |
| N#Cc1ccc([N+](=O)[O-])cc1-c1ccccc1 | 294 |
| C#Cc1cccnc1-c1ccc([N+](=O)[O-])cc1 | 443 |
| N#Cc1ccc(-c2cccc([N+](=O)[O-])c2)cc1 | 284 |

**C6H8BrClO (±0.8 kJ/mol)**

| isomer | ΔH relative to the lowest isomer listed (kJ/mol) |
| --- | --- |
| C=CO[C@H](/C=C\Br)CCl | 0 |
| C=CO[C@H](/C=C/Br)CCl | 5 |

**C14H24BrN3O3S2 (±1.4 kJ/mol)**

| isomer | ΔH relative to the lowest isomer listed (kJ/mol) |
| --- | --- |
| N[C@H](/C=N/O)[C@]1(/C=N\[C@]2(CO)CC[C@H](CCO)SCS2)C[C@H]1Br | 44 |
| N[C@H](/C=N/O)[C@]1(/C=N/[C@@]2(CO)CC[C@@H](CCO)SCS2)C[C@H]1Br | 6 |
| N[C@H](/C=N/O)[C@]1(/C=N\[C@@]2(CO)CC[C@H](CCO)SCS2)C[C@@H]1Br | 43 |
| N[C@H](/C=N/O)[C@@]1(/C=N/[C@]2(CO)CC[C@H](CCO)SCS2)C[C@@H]1Br | 0 |